Effects of one substituent (calculated, gas phase, 298.15 K, from a machine-learned potential, ±0.6 kcal/mol):

Bond dissociation enthalpy:

| substituent | molecule | product | bond dissociation enthalpy (kcal/mol) |
| --- | --- | --- | --- |
| carbamoyl | CC(=O)C1CN(C(N)=O)CCO1 | CC(=O)C1CN(C(N)=O)C[CH]O1 + [H] | 95.6 |
| aminomethyl | CC(=O)C1CN(CN)CCO1 | CC(=O)C1CN(CN)C[CH]O1 + [H] | 97.4 |
| isopropyl | CC(=O)C1CN(C(C)C)CCO1 | CC(=O)C1CN(C(C)C)C[CH]O1 + [H] | 97.5 |
| tert-butyl | CC(=O)C1CN(C(C)(C)C)CCO1 | CC(=O)C1CN(C(C)(C)C)C[CH]O1 + [H] | 97.5 |
| vinyl | C=CN1CCOC(C(C)=O)C1 | C=CN1C[CH]OC(C(C)=O)C1 + [H] | 97.6 |
| methyl | CC(=O)C1CN(C)CCO1 | CC(=O)C1CN(C)C[CH]O1 + [H] | 97.6 |
| benzyl | CC(=O)C1CN(Cc2ccccc2)CCO1 | CC(=O)C1CN(Cc2ccccc2)C[CH]O1 + [H] | 97.6 |
| amino | CC(=O)C1CN(N)CCO1 | CC(=O)C1CN(N)C[CH]O1 + [H] | 97.8 |
| dimethylamino | CC(=O)C1CN(N(C)C)CCO1 | CC(=O)C1CN(N(C)C)C[CH]O1 + [H] | 97.8 |
| chloro | CC(=O)C1CN(Cl)CCO1 | CC(=O)C1CN(Cl)C[CH]O1 + [H] | 97.8 |
| fluoro | CC(=O)C1CN(F)CCO1 | CC(=O)C1CN(F)C[CH]O1 + [H] | 97.8 |
| ethynyl | C#CN1CCOC(C(C)=O)C1 | C#CN1C[CH]OC(C(C)=O)C1 + [H] | 97.9 |
| acetoxy | CC(=O)ON1CCOC(C(C)=O)C1 | CC(=O)ON1C[CH]OC(C(C)=O)C1 + [H] | 97.9 |
| methoxycarbonyl | COC(=O)N1CCOC(C(C)=O)C1 | COC(=O)N1C[CH]OC(C(C)=O)C1 + [H] | 98.0 |
| nitro | CC(=O)C1CN([N+](=O)[O-])CCO1 | CC(=O)C1CN([N+](=O)[O-])C[CH]O1 + [H] | 98.0 |
| acetyl | CC(=O)C1CN(C(C)=O)CCO1 | CC(=O)C1CN(C(C)=O)C[CH]O1 + [H] | 98.1 |
| carboxy | CC(=O)C1CN(C(=O)O)CCO1 | CC(=O)C1CN(C(=O)O)C[CH]O1 + [H] | 98.3 |
| methylsulfonyl | CC(=O)C1CN(S(C)(=O)=O)CCO1 | CC(=O)C1CN(S(C)(=O)=O)C[CH]O1 + [H] | 98.4 |
| formyl | CC(=O)C1CN(C=O)CCO1 | CC(=O)C1CN(C=O)C[CH]O1 + [H] | 98.7 |
| methylthio | CSN1CCOC(C(C)=O)C1 | CSN1C[CH]OC(C(C)=O)C1 + [H] | 98.7 |

| substituent | molecule | product | bond dissociation enthalpy (kcal/mol) |
| --- | --- | --- | --- |
| isopropyl | CC(C)CNC(=O)c1cccc(N(C)C)c1 | CC(C)CNC(=O)c1[c]ccc(N(C)C)c1 + [H] | 111.7 |
| cyclopropyl | CN(C)c1cccc(C(=O)NCC2CC2)c1 | CN(C)c1cc[c]c(C(=O)NCC2CC2)c1 + [H] | 111.7 |
| dimethylamino | CN(C)CNC(=O)c1cccc(N(C)C)c1 | CN(C)CNC(=O)c1[c]ccc(N(C)C)c1 + [H] | 111.7 |
| ethyl | CCCNC(=O)c1cccc(N(C)C)c1 | CCCNC(=O)c1[c]ccc(N(C)C)c1 + [H] | 111.8 |
| bromo | CN(C)c1cccc(C(=O)NCBr)c1 | CN(C)c1cc[c]c(C(=O)NCBr)c1 + [H] | 111.8 |
| aminomethyl | CN(C)c1cccc(C(=O)NCCN)c1 | CN(C)c1cc[c]c(C(=O)NCCN)c1 + [H] | 111.8 |
| H | CNC(=O)c1cccc(N(C)C)c1 | CNC(=O)c1[c]ccc(N(C)C)c1 + [H] | 111.8 |
| vinyl | C=CCNC(=O)c1cccc(N(C)C)c1 | C=CCNC(=O)c1[c]ccc(N(C)C)c1 + [H] | 111.9 |
| trifluoromethyl | CN(C)c1cccc(C(=O)NCC(F)(F)F)c1 | CN(C)c1cc[c]c(C(=O)NCC(F)(F)F)c1 + [H] | 111.9 |
| carbamoyl | CN(C)c1cccc(C(=O)NCC(N)=O)c1 | CN(C)c1cc[c]c(C(=O)NCC(N)=O)c1 + [H] | 112.0 |
| ethynyl | C#CCNC(=O)c1cccc(N(C)C)c1 | C#CCNC(=O)c1[c]ccc(N(C)C)c1 + [H] | 112.0 |
| acetamido | CC(=O)NCNC(=O)c1cccc(N(C)C)c1 | CC(=O)NCNC(=O)c1[c]ccc(N(C)C)c1 + [H] | 112.1 |
| acetoxy | CC(=O)OCNC(=O)c1cccc(N(C)C)c1 | CC(=O)OCNC(=O)c1[c]ccc(N(C)C)c1 + [H] | 112.2 |
| methylsulfonyl | CN(C)c1cccc(C(=O)NCS(C)(=O)=O)c1 | CN(C)c1cc[c]c(C(=O)NCS(C)(=O)=O)c1 + [H] | 112.2 |
| nitro | CN(C)c1cccc(C(=O)NC[N+](=O)[O-])c1 | CN(C)c1cc[c]c(C(=O)NC[N+](=O)[O-])c1 + [H] | 112.2 |
| carboxy | CN(C)c1cccc(C(=O)NCC(=O)O)c1 | CN(C)c1cc[c]c(C(=O)NCC(=O)O)c1 + [H] | 112.3 |
| formyl | CN(C)c1cccc(C(=O)NCC=O)c1 | CN(C)c1cc[c]c(C(=O)NCC=O)c1 + [H] | 112.3 |
| acetyl | CC(=O)CNC(=O)c1cccc(N(C)C)c1 | CC(=O)CNC(=O)c1[c]ccc(N(C)C)c1 + [H] | 112.3 |
| methoxycarbonyl | COC(=O)CNC(=O)c1cccc(N(C)C)c1 | COC(=O)CNC(=O)c1[c]ccc(N(C)C)c1 + [H] | 112.3 |
| hydroxy | CN(C)c1cccc(C(=O)NCO)c1 | CN(C)c1cc[c]c(C(=O)NCO)c1 + [H] | 112.4 |

Proton affinity:

| substituent | molecule | product | proton affinity (kcal/mol) |
| --- | --- | --- | --- |
| fluoro | O=C(CF)Nc1cccc(Br)c1 | [OH+]=C(CF)Nc1cccc(Br)c1 | 201.2 |
| chloro | O=C(CCl)Nc1cccc(Br)c1 | [OH+]=C(CCl)Nc1cccc(Br)c1 | 202.6 |
| bromo | O=C(CBr)Nc1cccc(Br)c1 | [OH+]=C(CBr)Nc1cccc(Br)c1 | 203.7 |
| methylsulfonyl | CS(=O)(=O)CC(=O)Nc1cccc(Br)c1 | CS(=O)(=O)CC(=[OH+])Nc1cccc(Br)c1 | 206.0 |
| mercapto | O=C(CS)Nc1cccc(Br)c1 | [OH+]=C(CS)Nc1cccc(Br)c1 | 208.3 |
| hydroxy | O=C(CO)Nc1cccc(Br)c1 | OCC(=[OH+])Nc1cccc(Br)c1 | 208.5 |
| H | CC(=O)Nc1cccc(Br)c1 | CC(=[OH+])Nc1cccc(Br)c1 | 208.8 |
| formyl | O=CCC(=O)Nc1cccc(Br)c1 | O=CCC(=[OH+])Nc1cccc(Br)c1 | 209.6 |
| methoxy | COCC(=O)Nc1cccc(Br)c1 | COCC(=[OH+])Nc1cccc(Br)c1 | 210.3 |
| ethyl | CCCC(=O)Nc1cccc(Br)c1 | CCCC(=[OH+])Nc1cccc(Br)c1 | 211.6 |
| methylthio | CSCC(=O)Nc1cccc(Br)c1 | CSCC(=[OH+])Nc1cccc(Br)c1 | 212.0 |
| isopropyl | CC(C)CC(=O)Nc1cccc(Br)c1 | CC(C)CC(=[OH+])Nc1cccc(Br)c1 | 212.2 |
| phenyl | O=C(Cc1ccccc1)Nc1cccc(Br)c1 | [OH+]=C(Cc1ccccc1)Nc1cccc(Br)c1 | 213.6 |
| acetyl | CC(=O)CC(=O)Nc1cccc(Br)c1 | CC(=O)CC(=[OH+])Nc1cccc(Br)c1 | 213.9 |
| methoxycarbonyl | COC(=O)CC(=O)Nc1cccc(Br)c1 | COC(=O)CC(=[OH+])Nc1cccc(Br)c1 | 214.4 |
| tert-butyl | CC(C)(C)CC(=O)Nc1cccc(Br)c1 | CC(C)(C)CC(=[OH+])Nc1cccc(Br)c1 | 214.6 |
| benzyl | O=C(CCc1ccccc1)Nc1cccc(Br)c1 | [OH+]=C(CCc1ccccc1)Nc1cccc(Br)c1 | 215.0 |
| carbamoyl | NC(=O)CC(=O)Nc1cccc(Br)c1 | NC(=O)CC(=[OH+])Nc1cccc(Br)c1 | 216.5 |
| amino | NCC(=O)Nc1cccc(Br)c1 | NCC(=[OH+])Nc1cccc(Br)c1 | 216.6 |
| acetamido | CC(=O)NCC(=O)Nc1cccc(Br)c1 | CC(=O)NCC(=[OH+])Nc1cccc(Br)c1 | 217.6 |